Calculated conformers (gas phase, atoms numbered as in the SMILES, hydrogens last, from a machine-learned potential, ±0.1 kcal/mol):

COC(C[Si](C)(C)C)(OC)C(F)(F)F:

conformer	shape	relative energy (kcal/mol)
1	C1-O2-C3-C4 178°; O2-C3-C4-Si5 63°; C3-C4-Si5-C6 -44°; O2-C3-O9-C10 64°; O2-C3-C11-F12 -164°	0.00
2	C1-O2-C3-C4 178°; O2-C3-C4-Si5 -15°; C3-C4-Si5-C6 -173°; O2-C3-O9-C10 62°; O2-C3-C11-F12 -52°	0.61
3	C1-O2-C3-C4 59°; O2-C3-C4-Si5 52°; C3-C4-Si5-C6 -33°; O2-C3-O9-C10 -49°; O2-C3-C11-F12 -63°	0.85
4	C1-O2-C3-C4 -65°; O2-C3-C4-Si5 -55°; C3-C4-Si5-C6 -57°; O2-C3-O9-C10 -56°; O2-C3-C11-F12 162°	1.51

CS(=O)(=O)[C@H]1C(=O)OC[C@H]1C(=O)O:

conformer	shape	relative energy (kcal/mol)
1	C1-S2-C5-C6 69°; C9-C10-C11-O12 10°; C10-C11-O13-H21 -176°	0.00
2	C1-S2-C5-C6 69°; C9-C10-C11-O12 -157°; C10-C11-O13-H21 176°	1.07
3	C1-S2-C5-C6 57°; C9-C10-C11-O12 25°; C10-C11-O13-H21 -174°	2.62
4	C1-S2-C5-C6 -15°; C9-C10-C11-O12 -99°; C10-C11-O13-H21 -177°	2.93
5	C1-S2-C5-C6 58°; C9-C10-C11-O12 -133°; C10-C11-O13-H21 174°	3.19